Computed electron affinities of radicals (isolated molecules, 298.15 K, ±0.5 kcal/mol)

| radical | anion | electron affinity (kcal/mol) |
| --- | --- | --- |
| CCCOC(=O)N[CH]C(=O)OC | CCCOC(=O)N[CH-]C(=O)OC | 35.5 |
| O=C(O)[C]1CCC(CO)C1 | O=C(O)[C-]1CCC(CO)C1 | 37.8 |
| C=C[C](OC(=O)CSC)C(N)=O | C=C[C-](OC(=O)CSC)C(N)=O | 42.1 |
| CP(C)C[C](F)C=O | CP(C)C[C-](F)C=O | 42.4 |
| [O]NC(=O)CS | O=C(CS)N[O-] | 45.8 |
| O=C([CH]O)CC(O)F | O=C([CH-]O)CC(O)F | 49.4 |
| C#CCc1cccc(CC[O])c1 | C#CCc1cccc(CC[O-])c1 | 49.7 |
| [O]CC1CCC(C(=O)O)C1 | O=C(O)C1CCC(C[O-])C1 | 50.3 |
| O=C([CH]S)NO | O=C([CH-]S)NO | 51.5 |
| C=CC(OC(=O)[CH]SC)C(N)=O | C=CC(OC(=O)[CH-]SC)C(N)=O | 55.4 |
| [O]Cc1cccc([N+](=O)[O-])n1 | O=[N+]([O-])c1cccc(C[O-])n1 | 61.1 |
| O=C(CS)[N]O | O=C(CS)[N-]O | 63.7 |
| C#CCNC(=O)[CH]C(=O)OC | C#CCNC(=O)[CH-]C(=O)OC | 64.1 |
| O=C(C[S])NO | O=C(C[S-])NO | 65.6 |
| CCCOC(=O)[N]CC(=O)OC | CCCOC(=O)[N-]CC(=O)OC | 66.8 |
| O=C([CH]C(O)F)CO | O=C([CH-]C(O)F)CO | 70.2 |
| C#CC[N]C(=O)CC(=O)OC | C#CC[N-]C(=O)CC(=O)OC | 73.2 |
| [C]#CCc1cccc(CCO)c1 | [C-]#CCc1cccc(CCO)c1 | 75.3 |
| [C]#CCNC(=O)CC(=O)OC | [C-]#CCNC(=O)CC(=O)OC | 77.2 |
| C=CC(OC(=O)CSC)C([NH])=O | C=CC(OC(=O)CSC)C([NH-])=O | 78.0 |
| CC(C)(C)c1nc(C([O])=O)co1 | CC(C)(C)c1nc(C(=O)[O-])co1 | 83.0 |
| [O]C(F)CC(=O)CO | O=C(CO)CC([O-])F | 84.1 |
| [O]C(=O)C1CCC(CO)C1 | O=C([O-])C1CCC(CO)C1 | 89.8 |